# Reaction thermochemistry (calculated, gas phase, 298.15 K, machine-learned potential, ±0.03 eV)

reaction	type	reaction enthalpy (eV)
CC(=O)NC1CCC1F + ClCl (chlorine) = CC(=O)NC1(Cl)CCC1F + Cl (hydrogen chloride)	chlorination of a saturated carbon	-1.336
CC(=O)NC1CCC1F + O (water) = CC(=O)O (acetic acid) + NC1CCC1F	hydrolysis of the C(=O)-N bond	0.204
CC(=O)NC1CCC1OC(C)=O + ClCl (chlorine) = CC(=O)NC1CC(Cl)C1OC(C)=O + Cl (hydrogen chloride)	chlorination of a saturated carbon	-1.308
CC(=O)NC1CCC1OC(C)=O + [H][H] (hydrogen) = CCC(CNC(C)=O)OC(C)=O	opening of the four-membered ring with hydrogen	-1.349
CC(C)(C)C1CCC1 (tert-butylcyclobutane) + C (methane) = CC(C)C (isobutane) + CC1CCC1 (methylcyclobutane)	exchange of groups with methane	0.199
CC(C)(C)C1CCC1 (tert-butylcyclobutane) + ClCl (chlorine) = CC(C)(C)C1(Cl)CCC1 + Cl (hydrogen chloride)	chlorination of a saturated carbon	-1.393
CC(C)(C)C1CCC1c1ccc(Cl)cc1 + C (methane) = CC(C)C (isobutane) + CC1CCC1c1ccc(Cl)cc1	exchange of groups with methane	0.218
CC(C)(C)C1CCC1c1ccc(Cl)cc1 + [H][H] (hydrogen) = CCC(Cc1ccc(Cl)cc1)C(C)(C)C	opening of the four-membered ring with hydrogen	-1.196
CC(C)C1CCC1 (isopropylcyclobutane) + ClCl (chlorine) = CC(C)C1CC(Cl)C1 + Cl (hydrogen chloride)	chlorination of a saturated carbon	-1.411
CC(C)C1CCC1 (isopropylcyclobutane) + ClCl (chlorine) = CC(C)(Cl)C1CCC1 + Cl (hydrogen chloride)	chlorination of a saturated carbon	-1.470
CC(C)C1CCC1C#N + [H][H] (hydrogen) = CC(C)C(C)C(C)C#N	opening of the four-membered ring with hydrogen	-1.352
CC(C)C1CCC1C#N + [H][H] (hydrogen) = CCC(C#N)CC(C)C	opening of the four-membered ring with hydrogen	-1.394
CC(C)C1CCC1CN + C (methane) = CC(C)C1CCC1C + CN (methylamine)	exchange of groups with methane	0.203
CC(C)C1CCC1CN + C (methane) = CC1CCC1CN + CCC (propane)	exchange of groups with methane	0.219
CC(C)C1CCC1c1ccc(N)cc1 + ClCl (chlorine) = CC(C)C1CCC1(Cl)c1ccc(N)cc1 + Cl (hydrogen chloride)	chlorination of a saturated carbon	-1.341
CC(C)C1CCC1c1ccc(N)cc1 + [H][H] (hydrogen) = CC(C)C(C)C(C)c1ccc(N)cc1	opening of the four-membered ring with hydrogen	-1.311
CC1CCC1C + [H][H] (hydrogen) = CCC(C)CC	opening of the four-membered ring with hydrogen	-1.376
CC1CCC1C + ClCl (chlorine) = CC1CC(Cl)C1C + Cl (hydrogen chloride)	chlorination of a saturated carbon	-1.425
CC1CCC1C(N)=O + C (methane) = CC1CCC1C + NC=O (formamide)	exchange of groups with methane	0.381
CC1CCC1C(N)=O + O (water) = CC1CCC1C(=O)O + N (ammonia)	hydrolysis of the C(=O)-N bond	0.042
CC1CCC1CC(=O)O + CN (methylamine) = CNC(=O)CC1CCC1C + O (water)	condensation of the acid with methylamine	-0.272
CC1CCC1CC(=O)O + ClCl (chlorine) = CC1C(Cl)CC1CC(=O)O + Cl (hydrogen chloride)	chlorination of a saturated carbon	-1.414
CCC1CCC1C#N + ClCl (chlorine) = CCC1CCC1(Cl)C#N + Cl (hydrogen chloride)	chlorination of a saturated carbon	-1.185
CCC1CCC1C#N + ClCl (chlorine) = CCC1(Cl)CCC1C#N + Cl (hydrogen chloride)	chlorination of a saturated carbon	-1.377